Bond dissociation enthalpies of N#CC1=CCCC1c1ccco1, calculated (isolated molecules, 298.15 K, ±0.5 kcal/mol):

bond  radicals formed                              bond dissociation enthalpy (kcal/mol)
C-C   [C]#N + [C]1=CCCC1c1ccco1                    137.0
C-H   N#CC1=CCCC1c1[c]cco1 + hydrogen atom ([H])   120.3
C-H   N#CC1=CCCC1c1c[c]co1 + hydrogen atom ([H])   120.0
C-H   N#CC1=CCCC1c1cc[c]o1 + hydrogen atom ([H])   119.9
C-H   N#CC1=[C]CCC1c1ccco1 + hydrogen atom ([H])   115.1
C-H   N#CC1=CC[CH]C1c1ccco1 + hydrogen atom ([H])  98.1
C-C   N#CC1=CCC[CH]1 + [c]1ccco1                   97.7
C-H   N#CC1=C[CH]CC1c1ccco1 + hydrogen atom ([H])  81.8
C-H   N#CC1=CCC[C]1c1ccco1 + hydrogen atom ([H])   74.9